Computed proton affinities (isolated molecules, 298.15 K, machine-learned potential, ±0.5 kcal/mol):

C=C(C)C(O)C(C)=O

ion formed            atom  proton affinity (kcal/mol)
C=C(C)C(O)C(C)=[OH+]  O     200.4

C=C(C)CC(=O)C(O)c1ccncc1

ion formed                    atom  proton affinity (kcal/mol)
C=C(C)CC(=O)C(O)c1cc[nH+]cc1  N     226.3
C=C(C)CC(=[OH+])C(O)c1ccncc1  O     200.1

C=CCC(=O)C(O)N(C)C

ion formed              atom  proton affinity (kcal/mol)
C=CCC(=O)C(O)[NH+](C)C  N     224.6